Computed deprotonation enthalpies (gas phase, 298.15 K, from a machine-learned potential, ±2 kJ/mol)

COCNC(=O)CSC

ion formed	atom	deprotonation enthalpy (kJ/mol)
COC[N-]C(=O)CSC	N	1479
COCNC(=O)[CH-]SC	C	1499

CP(C)c1ccc(S(N)(=O)=O)cc1CN

ion formed	atom	deprotonation enthalpy (kJ/mol)
CP(C)c1ccc(S([NH-])(=O)=O)cc1CN	N	1418
CP(C)c1ccc(S(N)(=O)=O)cc1C[NH-]	N	1587